Bonds broken and formed (computed, isolated molecules, 298.15 K, bond dissociation enthalpies in kJ/mol, ±2 kJ/mol)

CC(=O)COC(=O)c1cccc(CO)c1 + hydrogen peroxide, OO → CC(=O)COO + O=C(O)c1cccc(CO)c1; broken O-C in CC(=O)COC(=O)c1cccc(CO)c1 416, O-O in hydrogen peroxide, OO 210; formed O-O in CC(=O)COO 187, C-O in O=C(O)c1cccc(CO)c1 459; ΔH 626 - 646 = -20 kJ/mol

CN(C)CC(=O)NCC=O + water, O → CN(C)CC(=O)O + NCC=O; broken C-N in CN(C)CC(=O)NCC=O 412, O-H in water, O 496; formed C-O in CN(C)CC(=O)O 453, N-H in NCC=O 422; ΔH 908 - 875 = 33 kJ/mol